Bonds broken and formed, computed (isolated molecules, 298.15 K, bond dissociation enthalpies in kcal/mol, ±0.6 kcal/mol)

N=C(O)Cc1ccc(F)cc1 + CCl → Cc1ccc(F)cc1 + N=C(O)CCl; broken C-C in N=C(O)Cc1ccc(F)cc1 97.6, C-Cl in CCl 83.6; formed C-C in Cc1ccc(F)cc1 103.8, C-Cl in N=C(O)CCl 76.3; ΔH 181.2 - 180.1 = 1.1 kcal/mol

CCc1cc(C(C)C)[nH]n1 + F → CC(C)c1cc(CF)n[nH]1 + C; broken C-C in CCc1cc(C(C)C)[nH]n1 79.4, F-H in F 136.3; formed C-F in CC(C)c1cc(CF)n[nH]1 101.3, C-H in C 104.7; ΔH 215.7 - 206.0 = 9.7 kcal/mol

CC(C)CC(=O)Nc1cccc(Cl)c1 + Br → CC(C)CC(=O)Nc1cc(Cl)cc(Br)c1 + [H][H]; broken C-H in CC(C)CC(=O)Nc1cccc(Cl)c1 112.8, Br-H in Br 87.2; formed C-Br in CC(C)CC(=O)Nc1cc(Cl)cc(Br)c1 81.4, H-H in [H][H] 104.1; ΔH 200.0 - 185.5 = 14.5 kcal/mol